Pair of linked rings of single atoms of Si, Si24, calculated

Start (Å):
Si (4.78, -0.05, -0.04); Si (4.01, 2.23, -0.10); Si (2.21, 3.79, 0.03); Si (0.08, 4.53, -0.03); Si (-2.38, 4.12, -0.10); Si (-3.93, 2.28, 0.04); Si (-4.41, -0.01, -0.03); Si (-4.03, -2.22, 0.04); Si (-2.29, -4.01, -0.04); Si (0.07, -4.47, -0.03); Si (2.25, -3.84, -0.12); Si (3.96, -2.28, -0.04); Si (9.41, -0.01, -0.03); Si (8.55, 0.02, 2.37); Si (6.94, -0.12, 3.75); Si (4.70, -0.04, 4.58); Si (2.29, -0.03, 4.01); Si (0.68, 0.13, 2.18); Si (0.20, 0.08, -0.10); Si (0.92, 0.05, -2.25); Si (2.43, -0.01, -4.00); Si (4.57, 0.01, -4.48); Si (6.88, 0.12, -3.84); Si (8.63, -0.14, -2.24)

Relaxed: Si24
Energy released: 30.0 eV, ±2%

Relaxed positions (Å):
Si 5.94 -0.90 -0.13
Si 4.69 1.29 -0.41
Si 3.21 0.06 0.95
Si 0.43 2.33 -0.01
Si -1.20 3.88 0.54
Si -2.05 1.82 0.29
Si -2.08 0.26 -1.58
Si -1.91 -2.00 -0.81
Si -0.34 -2.72 -2.56
Si 0.67 -1.62 -0.78
Si 2.88 -2.03 -0.16
Si 4.63 -2.23 1.42
Si 8.20 -0.16 0.32
Si 6.40 1.11 1.16
Si 5.00 -0.15 2.72
Si 2.98 0.67 3.42
Si 1.04 1.54 4.03
Si 1.17 1.01 1.77
Si -0.76 -0.20 0.56
Si 0.24 0.69 -1.69
Si 1.17 -0.83 -3.17
Si 3.28 -1.02 -2.17
Si 5.33 0.05 -2.27
Si 7.59 -0.73 -1.93

---

Star of single atoms of H, O and S, H4S5O11

Start (Å):
S 0.10 4.69 0.00
O -0.47 3.46 -0.03
O -0.94 2.09 0.08
O -1.22 0.77 0.08
S -1.66 -0.42 0.05
O -2.33 -3.01 -0.07
S -1.13 -2.81 -0.05
H -0.09 -1.91 -0.02
O 0.98 -1.13 0.05
O 2.03 -0.30 0.05
H 3.20 0.56 0.14
H 4.19 1.31 0.03
S 2.01 1.37 0.06
O 0.65 1.34 -0.04
O -1.87 1.44 -0.05
H -3.29 1.41 -0.04
S -3.07 0.57 -0.09
O 1.18 -2.63 0.02
O 2.27 -3.36 0.02
O 2.10 -1.71 -0.04

Relaxed: HS2O, HSO, SO2 (sulfur dioxide), SO, 3 O2 (oxygen) and H2
Energy released: 8334 kJ/mol, ±2%

Relaxed positions (Å):
S (1.66, 5.89, 0.07); O (1.66, 4.48, 0.54); O (-1.51, 4.11, 1.10); O (-0.88, -0.43, 1.27); S (-2.27, 0.09, 1.40); O (-3.19, -2.79, 0.99); S (-2.01, -3.50, 0.40); H (-1.02, -2.56, 0.38); O (0.98, -1.70, -1.28); O (2.06, 1.11, -0.35); H (4.60, 0.28, 0.07); H (5.29, 0.03, 0.21); S (0.82, 1.64, 0.12); O (-0.20, 1.92, -0.85); O (-2.54, 3.58, 0.74); H (-2.33, 1.09, -0.96); S (-3.17, 0.15, -0.46); O (0.82, -4.81, -0.43); O (1.74, -5.00, -1.19); O (2.14, -1.86, -1.61)

---

Star of single atoms of K, K20

Start (Å):
K -0.92 7.12 0.04
K -1.74 4.38 -0.04
K -2.58 1.68 0.01
K -3.47 -0.86 -0.05
K -4.37 -3.61 -0.05
K -5.14 -6.24 0.08
K -2.57 -5.49 -0.04
K -0.34 -3.87 -0.02
K 2.11 -2.37 -0.03
K 4.34 -0.74 0.12
K 6.55 1.04 -0.05
K 8.82 2.75 -0.01
K 4.20 3.13 -0.04
K 1.35 2.98 0.04
K -4.21 3.00 0.00
K -7.02 2.95 0.02
K -6.60 0.94 -0.04
K 2.58 -5.51 -0.08
K 4.77 -7.28 -0.04
K 4.30 -3.58 -0.00

Relaxed: K20
Energy released: 28.6 eV, ±2%

Relaxed positions (Å):
K 2.20 4.93 1.21
K -2.33 5.42 0.77
K -0.78 1.49 2.25
K -1.95 -1.63 -1.65
K -6.17 -2.61 -1.18
K -6.82 -4.81 2.67
K -2.95 -5.54 0.39
K 0.59 -2.84 1.92
K 2.32 -0.96 -2.44
K 3.57 0.69 1.59
K 6.96 -0.19 -1.64
K 6.64 3.75 0.86
K 4.04 3.08 -2.65
K -0.33 2.61 -2.06
K -4.69 1.67 -0.36
K -7.85 -0.32 2.35
K -3.69 -1.72 2.87
K 1.23 -5.28 -1.87
K 5.20 -3.88 -3.86
K 4.83 -3.47 0.64

Heated to 2200 K, 1.5 ps at each temperature: K10, K7 and 3 K

---

Tree of single atoms of H and N, H6N6

Start (Å):
N (0.03, 0.05, -0.11); H (-0.07, 1.09, -0.02); N (-0.14, 2.20, 0.01); H (-0.06, 3.21, -0.06); N (0.06, 4.32, 0.04); H (0.00, 5.32, 0.05); N (-2.19, 2.29, 0.02); H (-1.19, 1.99, 0.05); N (1.18, 1.88, 0.14); H (2.24, 2.31, -0.06); N (-1.52, 4.27, -0.01); H (1.50, 4.14, -0.03)

Relaxed: 3 H2N2
Energy released: 465 kcal/mol, ±2%

Relaxed positions (Å):
N (-1.05, 0.72, 1.02); H (-0.10, 0.74, 0.61); N (1.27, 1.91, -1.55); H (1.37, 2.90, -1.85); N (-0.22, 4.59, -0.06); H (-0.62, 3.68, 0.21); N (-1.48, 1.88, 0.97); H (-2.42, 1.87, 1.38); N (1.43, 1.84, -0.32); H (1.62, 2.80, 0.06); N (0.91, 4.74, -0.51); H (-0.86, 5.39, 0.07)